## Electron affinities of radicals (calculated, isolated molecules, 298.15 K, from a machine-learned potential, ±0.02 eV)

radical: anion, electron affinity (eV)
- O=C1[CH]C(c2cccs2)CC=C1: O=C1C=CCC(c2cccs2)[CH-]1, 1.960
- [C]#Cn1ccc(=O)cc1: [C-]#Cn1ccc(=O)cc1, 3.486
- [CH2]C(=O)Cn1ccc(=O)cc1: [CH2-]C(=O)Cn1ccc(=O)cc1, 2.712
- CC(=O)[CH]n1ccc(=O)cc1: CC(=O)[CH-]n1ccc(=O)cc1, 2.504
- [CH2]C(=O)Nn1ccc(=O)cc1: [CH2-]C(=O)Nn1ccc(=O)cc1, 2.596
- CC(=O)[N]n1ccc(=O)cc1: CC(=O)[N-]n1ccc(=O)cc1, 3.212
- [CH2]C(=O)n1ccc(=O)cc1: [CH2-]C(=O)n1ccc(=O)cc1, 2.932